# Bond strengths (calculated, isolated molecules, 298.15 K, ±2 kJ/mol)

## CC(=O)Nc1coc(Br)n1

bond: radicals formed; bond dissociation enthalpy (kJ/mol)
- C-N: acetyl radical (C[C]=O) + [NH]c1coc(Br)n1; 347.2
- C-Br: CC(=O)Nc1co[c]n1 + bromine atom ([Br]); 353.1
- C-C: methyl radical ([CH3]) + O=[C]Nc1coc(Br)n1; 379.0
- N-H: CC(=O)[N]c1coc(Br)n1 + hydrogen atom ([H]); 409.5
- C-H: [CH2]C(=O)Nc1coc(Br)n1 + hydrogen atom ([H]); 409.7
- C-N: CC([NH])=O + Brc1n[c]co1; 499.9
- C-H: CC(=O)Nc1[c]oc(Br)n1 + hydrogen atom ([H]); 518.0

## CC(=O)Nc1coc(C(C)C)n1

- C-C: C[CH]c1nc(NC(C)=O)co1 + methyl radical ([CH3]); 315.4
- C-N: acetyl radical (C[C]=O) + CC(C)c1nc([NH])co1; 342.9
- C-H: C[C](C)c1nc(NC(C)=O)co1 + hydrogen atom ([H]); 349.5
- C-C: methyl radical ([CH3]) + CC(C)c1nc(N[C]=O)co1; 376.2
- N-H: CC(=O)[N]c1coc(C(C)C)n1 + hydrogen atom ([H]); 403.4
- C-H: [CH2]C(=O)Nc1coc(C(C)C)n1 + hydrogen atom ([H]); 409.0
- C-H: [CH2]C(C)c1nc(NC(C)=O)co1 + hydrogen atom ([H]); 429.7
- C-C: CC(=O)Nc1co[c]n1 + isopropyl radical (C[CH]C); 466.5
- C-N: CC([NH])=O + CC(C)c1n[c]co1; 497.0
- C-H: CC(=O)Nc1[c]oc(C(C)C)n1 + hydrogen atom ([H]); 516.1

## CC(=O)Nc1coc(C(F)(F)F)n1

- C-N: acetyl radical (C[C]=O) + [NH]c1coc(C(F)(F)F)n1; 353.5
- C-C: methyl radical ([CH3]) + O=[C]Nc1coc(C(F)(F)F)n1; 380.7
- C-H: [CH2]C(=O)Nc1coc(C(F)(F)F)n1 + hydrogen atom ([H]); 410.1
- N-H: CC(=O)[N]c1coc(C(F)(F)F)n1 + hydrogen atom ([H]); 416.5
- C-C: CC(=O)Nc1co[c]n1 + F[C](F)F; 465.7
- C-N: CC([NH])=O + FC(F)(F)c1n[c]co1; 501.6
- C-F: CC(=O)Nc1coc([C](F)F)n1 + fluorine atom ([F]); 510.5
- C-H: CC(=O)Nc1[c]oc(C(F)(F)F)n1 + hydrogen atom ([H]); 518.7